# Molecules in contact (computed, isolated molecules, best geometry found, against the relaxed molecules far apart, machine-learned potential, ±0.1 kcal/mol)

pair	interaction energy (kcal/mol)	closest contact
O=C(O)NO with ethylene, C=C	-3.6	H···C 2.53 Å
C=C(C)CS with hydrogen cyanide, C#N	-3.7	S···H 2.70 Å
FCC(Cl)Cl with chloroform, ClC(Cl)Cl	-4.6	F···H 2.33 Å
FC(F)CCBr with acetamide, CC(N)=O	-6.3	F···H 2.12 Å